Conformers of O=C(Nc1cccc(NO)c1)N[C@@H]1CCCSCC1 (computed, gas phase, atoms numbered as in the SMILES, hydrogens last, ±0.4 kJ/mol)

conformer  shape                                                                                        relative energy (kJ/mol)
1          O1-C2-N3-C4 0°; C2-N3-C4-C5 -14°; C7-C8-N9-O10 158°; C8-N9-O10-H25 124°; O1-C2-N12-C13 11°   0.0
2          O1-C2-N3-C4 0°; C2-N3-C4-C5 169°; C7-C8-N9-O10 -28°; C8-N9-O10-H25 123°; O1-C2-N12-C13 9°    0.1
3          O1-C2-N3-C4 1°; C2-N3-C4-C5 168°; C7-C8-N9-O10 -27°; C8-N9-O10-H25 122°; O1-C2-N12-C13 9°    0.9
4          O1-C2-N3-C4 -1°; C2-N3-C4-C5 11°; C7-C8-N9-O10 -24°; C8-N9-O10-H25 121°; O1-C2-N12-C13 -11°  1.3
5          O1-C2-N3-C4 0°; C2-N3-C4-C5 -13°; C7-C8-N9-O10 159°; C8-N9-O10-H25 125°; O1-C2-N12-C13 9°    2.7